Computed conformers (isolated molecules, atoms numbered as in the SMILES, hydrogens last, ±0.4 kJ/mol):

**CO/C(CNC(C)=O)=N/COC(C)=O**

conformer  shape                                                                                                                           energy above the lowest (kJ/mol)
1          C1-O2-C3-C4 -178°; O2-C3-C4-N5 105°; C3-C4-N5-C6 -164°; C4-N5-C6-C7 -178°; C3-N9-C10-O11 138°; hydrogen bond N5-H···O14 1.96 Å  0.00
2          C1-O2-C3-C4 -177°; O2-C3-C4-N5 93°; C3-C4-N5-C6 107°; C4-N5-C6-C7 -171°; C3-N9-C10-O11 141°                                     3.39
3          C1-O2-C3-C4 178°; O2-C3-C4-N5 -70°; C3-C4-N5-C6 -83°; C4-N5-C6-C7 175°; C3-N9-C10-O11 118°                                      4.00
4          C1-O2-C3-C4 178°; O2-C3-C4-N5 131°; C3-C4-N5-C6 137°; C4-N5-C6-C7 -178°; C3-N9-C10-O11 -53°                                     8.24
5          C1-O2-C3-C4 -179°; O2-C3-C4-N5 60°; C3-C4-N5-C6 126°; C4-N5-C6-C7 -179°; C3-N9-C10-O11 67°                                      10.54

**CO/C(CNC(C)=O)=N\COC(C)=O**

conformer  shape                                                                                        energy above the lowest (kJ/mol)
1          C1-O2-C3-C4 -2°; O2-C3-C4-N5 180°; C3-C4-N5-C6 177°; C4-N5-C6-C7 -180°; C3-N9-C10-O11 -177°  0.00
2          C1-O2-C3-C4 -2°; O2-C3-C4-N5 180°; C3-C4-N5-C6 -174°; C4-N5-C6-C7 177°; C3-N9-C10-O11 75°    9.40
3          C1-O2-C3-C4 2°; O2-C3-C4-N5 114°; C3-C4-N5-C6 -89°; C4-N5-C6-C7 171°; C3-N9-C10-O11 177°     9.86
4          C1-O2-C3-C4 -9°; O2-C3-C4-N5 122°; C3-C4-N5-C6 -86°; C4-N5-C6-C7 170°; C3-N9-C10-O11 -180°   12.59
5          C1-O2-C3-C4 -23°; O2-C3-C4-N5 140°; C3-C4-N5-C6 -72°; C4-N5-C6-C7 169°; C3-N9-C10-O11 76°    17.92

**CO/C(CNC(C)=O)=N\C[SiH3]**

conformer  shape                                                                                        energy above the lowest (kJ/mol)
1          C1-O2-C3-C4 -3°; O2-C3-C4-N5 -179°; C3-C4-N5-C6 -178°; C4-N5-C6-C7 180°; C3-N9-C10-Si11 93°  0.00
2          C1-O2-C3-C4 0°; O2-C3-C4-N5 180°; C3-C4-N5-C6 178°; C4-N5-C6-C7 -178°; C3-N9-C10-Si11 -179°  7.94
3          C1-O2-C3-C4 -12°; O2-C3-C4-N5 125°; C3-C4-N5-C6 -85°; C4-N5-C6-C7 170°; C3-N9-C10-Si11 -89°  9.63
4          C1-O2-C3-C4 -28°; O2-C3-C4-N5 145°; C3-C4-N5-C6 -77°; C4-N5-C6-C7 168°; C3-N9-C10-Si11 95°   9.83

**CO/C(CNC(C)=O)=N/Cc1ccncc1**

conformer  shape                                                                                         energy above the lowest (kJ/mol)
1          C1-O2-C3-C4 179°; O2-C3-C4-N5 116°; C3-C4-N5-C6 116°; C4-N5-C6-C7 -179°; C3-N9-C10-C11 98°    0.00
2          C1-O2-C3-C4 177°; O2-C3-C4-N5 -71°; C3-C4-N5-C6 -93°; C4-N5-C6-C7 175°; C3-N9-C10-C11 -154°   8.13
3          C1-O2-C3-C4 -178°; O2-C3-C4-N5 68°; C3-C4-N5-C6 88°; C4-N5-C6-C7 -173°; C3-N9-C10-C11 160°    8.26
4          C1-O2-C3-C4 179°; O2-C3-C4-N5 114°; C3-C4-N5-C6 117°; C4-N5-C6-C7 -180°; C3-N9-C10-C11 -149°  9.91

**CO/C(CNC(C)=O)=N\Cc1ccncc1**

conformer  shape                                                                                       energy above the lowest (kJ/mol)
1          C1-O2-C3-C4 0°; O2-C3-C4-N5 179°; C3-C4-N5-C6 175°; C4-N5-C6-C7 -179°; C3-N9-C10-C11 175°   0.00
2          C1-O2-C3-C4 3°; O2-C3-C4-N5 179°; C3-C4-N5-C6 -176°; C4-N5-C6-C7 177°; C3-N9-C10-C11 77°    1.73
3          C1-O2-C3-C4 -12°; O2-C3-C4-N5 170°; C3-C4-N5-C6 -75°; C4-N5-C6-C7 163°; C3-N9-C10-C11 -83°  4.99
4          C1-O2-C3-C4 20°; O2-C3-C4-N5 76°; C3-C4-N5-C6 -123°; C4-N5-C6-C7 -177°; C3-N9-C10-C11 -87°  7.49

**CO/C(CO)=N/CC#N**

conformer  shape                                                                     energy above the lowest (kJ/mol)
1          C1-O2-C3-C4 178°; O2-C3-C4-O5 34°; C3-C4-O5-H15 -42°; C3-N6-C7-C8 -66°    0.00
2          C1-O2-C3-C4 -179°; O2-C3-C4-O5 -112°; C3-C4-O5-H15 69°; C3-N6-C7-C8 79°   2.90
3          C1-O2-C3-C4 178°; O2-C3-C4-O5 125°; C3-C4-O5-H15 -70°; C3-N6-C7-C8 -142°  4.53
4          C1-O2-C3-C4 -178°; O2-C3-C4-O5 -16°; C3-C4-O5-H15 25°; C3-N6-C7-C8 176°   4.69
5          C1-O2-C3-C4 177°; O2-C3-C4-O5 -86°; C3-C4-O5-H15 -65°; C3-N6-C7-C8 87°    13.81